## Conformers, computed (gas phase, atoms numbered as in the SMILES, hydrogens last, ±0.4 kJ/mol)

### C[C@H]1CCC(=O)[C@H](C)C1

conformer	shape	energy above the lowest (kJ/mol)
1	differs in other angles	0.00
2	differs in other angles	10.20

### C[C@H]1CCC(=O)[C@H](N(C)C)C1

conformer	shape	energy above the lowest (kJ/mol)
1	C5-C7-N8-C9 -175°	0.00
2	C5-C7-N8-C9 -63°	10.74
3	C5-C7-N8-C9 161°	15.82
4	C5-C7-N8-C9 62°	19.01
5	C5-C7-N8-C9 -175°	19.44

### C[C@H]1CCC(=O)[C@H](N)C1

conformer	shape	energy above the lowest (kJ/mol)
1	C5-C7-N8-H19 52°	0.00
2	C5-C7-N8-H19 70°	2.88
3	C5-C7-N8-H19 44°	11.30
4	C5-C7-N8-H19 161°	11.84
5	C5-C7-N8-H19 59°	18.41

### CC[C@H]1C[C@H](Br)CCC1=O

conformer	shape	energy above the lowest (kJ/mol)
1	C1-C2-C3-C4 166°	0.00
2	C1-C2-C3-C4 -55°	3.12
3	C1-C2-C3-C4 -56°	17.87
4	C1-C2-C3-C4 162°	19.46
5	C1-C2-C3-C4 168°	23.36